Tautomeric equilibria (calculated, isolated molecules, 298.15 K, machine-learned potential, ±2 kJ/mol)

| tautomer A | tautomer B | ΔH (A to B) (kJ/mol) | ΔG (A to B) (kJ/mol) |
| --- | --- | --- | --- |
| CC(=O)c1cccc(C=CCC(F)(F)F)c1 | C=C(O)c1cccc(C=CCC(F)(F)F)c1 | 51.0 | 52.5 |
| O=CCCC(=O)c1ccc(F)cc1 | OC=CC=C(O)c1ccc(F)cc1 | 60.4 | 62.1 |
| O=CCCC(=O)c1ccc(F)cc1 | O=CCC=C(O)c1ccc(F)cc1 | 42.1 | 43.9 |
| O=CCCC(=O)c1ccc(F)cc1 | O=C(CC=CO)c1ccc(F)cc1 | 29.6 | 32.8 |